Relaxed molecules: computed positions (Å); atoms in the order of the SMILES, hydrogens last

atom	x (Å)	y (Å)	z (Å)
N1	-0.793	0.638	2.165
C2	-0.167	1.177	0.965
C3	0.007	0.114	-0.056
C4	-0.364	-1.174	-0.138
C5	0.141	-1.312	-1.546
F6	1.132	-2.260	-1.747
C7	0.665	0.143	-1.424
H8	-0.180	-0.038	2.601
H9	-0.947	1.372	2.842
H10	0.809	1.651	1.138
H11	-0.815	1.954	0.553
H12	-0.898	-1.842	0.518
H13	-0.612	-1.471	-2.315
H14	0.271	0.859	-2.145
H15	1.751	0.189	-1.412

Bonds of each atom but hydrogen, with their lengths:
N1: C2 1.457, H8 1.011, H9 1.010
C2: N1 1.457, C3 1.484, H10 1.099, H11 1.092
C3: C2 1.484, C4 1.343, C7 1.518
C4: C3 1.343, C5 1.502, H12 1.078
C5: C4 1.502, F6 1.386, C7 1.551, H13 1.088
F6: C5 1.386
C7: C3 1.518, C5 1.551, H14 1.090, H15 1.087

Double bond: C3=C4

C5 [C@H]: H13, F6, C7 anticlockwise seen from C4

SMILES: NCC1=C[C@H](F)C1


atom	x (Å)	y (Å)	z (Å)
O1	3.692	1.903	-1.020
C2	2.869	1.000	-1.051
C3	3.051	-0.230	-1.818
C4	2.104	-1.176	-1.805
O5	0.946	-1.085	-1.111
C6	0.712	0.037	-0.376
C7	-0.586	-0.019	0.316
C8	-1.015	1.040	1.122
C9	-2.236	0.989	1.774
C10	-3.029	-0.133	1.612
F11	-4.211	-0.185	2.240
C12	-2.641	-1.198	0.822
C13	-1.414	-1.136	0.174
C14	1.606	1.047	-0.326
H15	3.951	-0.370	-2.396
H16	2.158	-2.111	-2.342
H17	-0.396	1.915	1.248
H18	-2.576	1.801	2.399
H19	-3.289	-2.056	0.721
H20	-1.098	-1.961	-0.444
H21	1.405	1.928	0.261

Bonds of each atom but hydrogen, with their lengths:
O1: C2 1.222
C2: O1 1.222, C3 1.461, C14 1.457
C3: C2 1.461, C4 1.339, H15 1.079
C4: C3 1.339, O5 1.353, H16 1.080
O5: C4 1.353, C6 1.362
C6: O5 1.362, C7 1.472, C14 1.350
C7: C6 1.472, C8 1.398, C13 1.398
C8: C7 1.398, C9 1.385, H17 1.079
C9: C8 1.385, C10 1.383, H18 1.080
C10: C9 1.383, F11 1.339, C12 1.382
F11: C10 1.339
C12: C10 1.382, C13 1.389, H19 1.080
C13: C7 1.398, C12 1.389, H20 1.078
C14: C2 1.457, C6 1.350, H21 1.078

Double bond: O1=C2
Aromatic bonds: C2:C3, C2:C14, C3:C4, C4:O5, O5:C6, C6:C14, C7:C8, C7:C13, C8:C9, C9:C10, C10:C12, C12:C13

SMILES: O=c1ccoc(-c2ccc(F)cc2)c1


atom	x (Å)	y (Å)	z (Å)
C1	3.415	0.079	-2.081
C2	2.188	0.609	-2.032
N3	1.620	1.401	-3.028
C4	1.337	0.496	-0.807
O5	0.041	0.074	-1.212
C6	-0.888	-0.028	-0.228
C7	-0.718	0.185	1.080
C8	-1.823	0.029	2.057
C9	-2.929	-0.961	1.834
C10	-1.906	-1.213	2.906
H11	3.802	-0.472	-1.240
H12	4.052	0.208	-2.944
H13	0.622	1.280	-3.098
H14	2.067	1.313	-3.925
H15	1.255	1.470	-0.314
H16	1.768	-0.223	-0.110
H17	-1.843	-0.325	-0.638
H18	0.242	0.490	1.472
H19	-2.116	0.941	2.563
H20	-3.926	-0.681	2.139
H21	-2.882	-1.583	0.953
H22	-2.208	-1.106	3.936
H23	-1.172	-1.983	2.716

Bonds of each atom but hydrogen, with their lengths:
C1: C2 1.337, H11 1.077, H12 1.080
C2: C1 1.337, N3 1.394, C4 1.496
N3: C2 1.394, H13 1.008, H14 1.006
C4: C2 1.496, O5 1.422, H15 1.095, H16 1.090
O5: C4 1.422, C6 1.357
C6: O5 1.357, C7 1.336, H17 1.081
C7: C6 1.336, C8 1.483, H18 1.081
C8: C7 1.483, C9 1.501, C10 1.507, H19 1.083
C9: C8 1.501, C10 1.503, H20 1.080, H21 1.079
C10: C8 1.507, C9 1.503, H22 1.079, H23 1.081

Double bonds: C1=C2, C6=C7

C6=C7 E: O5 and C8 on opposite sides

SMILES: C=C(N)CO/C=C/C1CC1


atom	x (Å)	y (Å)	z (Å)
F1	0.505	3.658	0.824
C2	-0.071	3.019	1.854
F3	-1.389	3.226	1.730
F4	0.331	3.593	2.973
O5	0.245	1.726	1.903
C6	-0.101	0.946	0.732
C7	-0.695	-0.355	1.228
C8	-1.015	-1.284	0.061
C9	0.230	-1.525	-0.791
C10	-0.074	-2.452	-1.941
F11	-0.999	-1.945	-2.769
F12	1.016	-2.702	-2.678
F13	-0.538	-3.634	-1.514
C14	0.814	-0.204	-1.287
C15	1.138	0.711	-0.110
H16	-0.848	1.495	0.154
H17	0.027	-0.827	1.899
H18	-1.593	-0.147	1.808
H19	-1.791	-0.837	-0.563
H20	-1.406	-2.228	0.436
H21	0.981	-2.044	-0.190
H22	1.710	-0.384	-1.878
H23	0.087	0.281	-1.944
H24	1.534	1.661	-0.463
H25	1.900	0.251	0.524

Bonds of each atom but hydrogen, with their lengths:
F1: C2 1.342
C2: F1 1.342, F3 1.340, F4 1.320, O5 1.332
F3: C2 1.340
F4: C2 1.320
O5: C2 1.332, C6 1.449
C6: O5 1.449, C7 1.514, C15 1.516, H16 1.092
C7: C6 1.514, C8 1.526, H17 1.093, H18 1.089
C8: C7 1.526, C9 1.528, H19 1.091, H20 1.088
C9: C8 1.528, C10 1.508, C14 1.527, H21 1.093
C10: C9 1.508, F11 1.341, F12 1.339, F13 1.340
F11: C10 1.341
F12: C10 1.339
F13: C10 1.340
C14: C9 1.527, C15 1.526, H22 1.088, H23 1.093
C15: C6 1.516, C14 1.526, H24 1.088, H25 1.093

C9 [C@@H]: H21, C10, C14 clockwise seen from C8

SMILES: FC(F)(F)O[C@@H]1CC[C@@H](C(F)(F)F)CC1


atom	x (Å)	y (Å)	z (Å)
O1	0.864	2.188	-2.402
N2	1.213	1.834	-1.304
C3	0.115	1.163	-0.537
S4	-0.395	2.351	0.723
C5	0.689	-0.083	0.115
C6	-0.379	-0.902	0.779
C7	-0.382	-2.359	0.685
O8	-1.268	-1.572	-0.117
H9	-0.706	0.932	-1.214
H10	-1.037	3.171	-0.117
H11	1.162	-0.684	-0.663
H12	1.459	0.200	0.835
H13	-0.880	-0.444	1.626
H14	0.410	-2.851	0.136
H15	-0.865	-2.944	1.455

Bonds of each atom but hydrogen, with their lengths:
O1: N2 1.205
N2: O1 1.205, C3 1.498
C3: N2 1.498, S4 1.805, C5 1.519, H9 1.089
S4: C3 1.805, H10 1.338
C5: C3 1.519, C6 1.501, H11 1.091, H12 1.092
C6: C5 1.501, C7 1.460, O8 1.429, H13 1.085
C7: C6 1.460, O8 1.431, H14 1.082, H15 1.081
O8: C6 1.429, C7 1.431

Double bond: O1=N2

C3 [C@H]: H9, S4, C5 anticlockwise seen from N2

SMILES: O=N[C@H](S)C[C@@H]1CO1


atom	x (Å)	y (Å)	z (Å)
O1	1.240	-0.867	-2.450
P2	1.809	-0.007	-1.413
O3	1.996	-0.713	0.000
O4	3.274	0.539	-1.673
C5	0.901	1.514	-1.127
C6	-0.613	1.270	-1.028
C7	-0.975	0.334	0.096
C8	-1.228	-1.016	-0.154
C9	-1.475	-1.896	0.897
C10	-1.480	-1.435	2.209
C11	-1.244	-0.087	2.465
C12	-0.994	0.788	1.416
H13	1.212	-1.222	0.244
H14	3.837	-0.126	-2.080
H15	1.286	1.982	-0.220
H16	1.120	2.176	-1.966
H17	-1.108	2.230	-0.882
H18	-0.962	0.856	-1.974
H19	-1.205	-1.378	-1.174
H20	-1.665	-2.939	0.688
H21	-1.670	-2.117	3.024
H22	-1.252	0.279	3.481
H23	-0.803	1.834	1.621

Bonds of each atom but hydrogen, with their lengths:
O1: P2 1.462
P2: O1 1.462, O3 1.591, O4 1.585, C5 1.794
O3: P2 1.591, H13 0.966
O4: P2 1.585, H14 0.962
C5: P2 1.794, C6 1.537, H15 1.091, H16 1.091
C6: C5 1.537, C7 1.507, H17 1.090, H18 1.090
C7: C6 1.507, C8 1.396, C12 1.396
C8: C7 1.396, C9 1.393, H19 1.083
C9: C8 1.393, C10 1.391, H20 1.081
C10: C9 1.391, C11 1.392, H21 1.080
C11: C10 1.392, C12 1.389, H22 1.080
C12: C7 1.396, C11 1.389, H23 1.083

Double bond: O1=P2
Aromatic bonds: C7:C8, C7:C12, C8:C9, C9:C10, C10:C11, C11:C12

SMILES: O=P(O)(O)CCc1ccccc1


atom	x (Å)	y (Å)	z (Å)
C1	0.059	-0.880	1.047
N2	0.669	0.168	0.245
C3	-0.278	1.149	-0.270
C4	0.309	0.123	-1.166
H5	-0.947	-1.146	0.697
H6	-0.010	-0.548	2.081
H7	0.685	-1.770	1.009
H8	0.078	2.167	-0.308
H9	-1.318	1.026	0.007
H10	1.092	0.393	-1.858
H11	-0.341	-0.683	-1.485

Bonds of each atom but hydrogen, with their lengths:
C1: N2 1.454, H5 1.098, H6 1.088, H7 1.089
N2: C1 1.454, C3 1.458, C4 1.457
C3: N2 1.458, C4 1.483, H8 1.079, H9 1.083
C4: N2 1.457, C3 1.483, H10 1.079, H11 1.083

SMILES: CN1CC1


atom	x (Å)	y (Å)	z (Å)
C1	2.746	1.485	-1.148
C2	1.636	0.786	-0.871
C3	0.964	0.956	0.400
C4	-0.155	0.338	0.829
Cl5	-0.744	0.723	2.419
C6	-0.953	-0.662	0.078
O7	-0.661	-0.999	-1.055
C8	-2.165	-1.284	0.738
O9	-2.778	-2.196	-0.123
H10	3.261	1.369	-2.089
H11	3.159	2.187	-0.434
H12	1.224	0.088	-1.583
H13	1.417	1.661	1.087
H14	-1.844	-1.772	1.663
H15	-2.857	-0.487	1.023
H16	-2.250	-2.193	-0.933

Bonds of each atom but hydrogen, with their lengths:
C1: C2 1.341, H10 1.079, H11 1.083
C2: C1 1.341, C3 1.448, H12 1.079
C3: C2 1.448, C4 1.348, H13 1.084
C4: C3 1.348, Cl5 1.739, C6 1.484
Cl5: C4 1.739
C6: C4 1.484, O7 1.218, C8 1.514
O7: C6 1.218
C8: C6 1.514, O9 1.396, H14 1.094, H15 1.093
O9: C8 1.396, H16 0.967

Double bonds: C1=C2, C3=C4, C6=O7

C3=C4 E: C2 and Cl5 on opposite sides

SMILES: C=C/C=C(/Cl)C(=O)CO